**Conformers (computed, gas phase, atoms numbered as in the SMILES, hydrogens last, from a machine-learned potential, ±0.4 kJ/mol)**

NCNc1cccc(CO)c1:

conformer	shape	energy above the lowest (kJ/mol)
1	H12-N1-C2-N3 58°; N1-C2-N3-C4 -61°; C2-N3-C4-C5 158°; C7-C8-C9-O10 40°; C8-C9-O10-H22 54°	0.00
2	H12-N1-C2-N3 58°; N1-C2-N3-C4 -62°; C2-N3-C4-C5 -23°; C7-C8-C9-O10 45°; C8-C9-O10-H22 52°	0.02
3	H12-N1-C2-N3 -61°; N1-C2-N3-C4 87°; C2-N3-C4-C5 -15°; C7-C8-C9-O10 142°; C8-C9-O10-H22 -57°	2.32
4	H12-N1-C2-N3 57°; N1-C2-N3-C4 -61°; C2-N3-C4-C5 -23°; C7-C8-C9-O10 173°; C8-C9-O10-H22 177°	2.38
5	H12-N1-C2-N3 57°; N1-C2-N3-C4 -61°; C2-N3-C4-C5 -23°; C7-C8-C9-O10 -13°; C8-C9-O10-H22 178°	5.22

c1ccc2c(c1)CC[C@H](CCONc1ncn[nH]1)C2:

conformer	shape	energy above the lowest (kJ/mol)
1	C8-C9-C10-C11 -178°; C9-C10-C11-O12 96°; C10-C11-O12-N13 77°; C11-O12-N13-C14 -145°; O12-N13-C14-N15 -147°	0.00
2	C8-C9-C10-C11 -176°; C9-C10-C11-O12 73°; C10-C11-O12-N13 66°; C11-O12-N13-C14 131°; O12-N13-C14-N15 159°	1.67
3	C8-C9-C10-C11 59°; C9-C10-C11-O12 180°; C10-C11-O12-N13 73°; C11-O12-N13-C14 -127°; O12-N13-C14-N15 -156°	8.65
4	C8-C9-C10-C11 57°; C9-C10-C11-O12 59°; C10-C11-O12-N13 178°; C11-O12-N13-C14 -132°; O12-N13-C14-N15 -157°	8.81
5	C8-C9-C10-C11 71°; C9-C10-C11-O12 178°; C10-C11-O12-N13 -178°; C11-O12-N13-C14 132°; O12-N13-C14-N15 158°	9.03

C/N=C(/C[Si](C)(C)C)N(C)C:

conformer	shape	energy above the lowest (kJ/mol)
1	N2-C3-C4-Si5 -14°; C3-C4-Si5-C6 69°; N2-C3-N9-C10 61°	0.00
2	N2-C3-C4-Si5 77°; C3-C4-Si5-C6 165°; N2-C3-N9-C10 -54°	1.31
3	N2-C3-C4-Si5 91°; C3-C4-Si5-C6 81°; N2-C3-N9-C10 158°	2.68
4	N2-C3-C4-Si5 -73°; C3-C4-Si5-C6 -167°; N2-C3-N9-C10 -61°	2.94
5	N2-C3-C4-Si5 88°; C3-C4-Si5-C6 -5°; N2-C3-N9-C10 161°	7.11